## Calculated interaction energies of CCC(C)=N and C#N, N···H (isolated molecules, molecules kept rigid in the shapes that they have in contact, zero with the same shapes far apart, ±0.4 kJ/mol)

distance (Å),interaction energy (kJ/mol)
1.66,-17.4
1.86,-30.2
2.06,-33.1
2.26,-31.5
2.46,-28.1
2.76,-22.5
3.06,-17.5
3.56,-11.6
4.06,-7.9
5.06,-4.1
6.06,-2.4
8.06,-1.1